Computed electron affinities of radicals (gas phase, 298.15 K, machine-learned potential, ±0.5 kcal/mol)

radical	anion	electron affinity (kcal/mol)
Nc1cc(N[O])ns1	Nc1cc(N[O-])ns1	25.4
C=C(C)C(=N)CC[NH]	C=C(C)C(=N)CC[NH-]	29.2
Nc1cc([N]O)ns1	Nc1cc([N-]O)ns1	37.9
[NH]C(O)Cc1ccncc1	[NH-]C(O)Cc1ccncc1	40.9
CSCCC(CC[O])C(C)C	CSCCC(CC[O-])C(C)C	48.0
CN(CCCl)C(=O)[CH][Si](C)(C)C	CN(CCCl)C(=O)[CH-][Si](C)(C)C	51.5
[NH]c1cc(NO)ns1	[NH-]c1cc(NO)ns1	55.2
CS(=O)(=O)[C]1CSCS1	CS(=O)(=O)[C-]1CSCS1	57.0
[CH2]S(=O)(=O)C1CSCS1	[CH2-]S(=O)(=O)C1CSCS1	58.8
NC([O])Cc1ccncc1	NC([O-])Cc1ccncc1	59.3